Conformers (computed, gas phase, atoms numbered as in the SMILES, hydrogens last, ±0.1 kcal/mol)

**Cc1nc(C(F)(F)F)cc(S(C)(=O)=O)n1**

conformer: shape, relative energy (kcal/mol)
1: N3-C4-C5-F6 61°; C9-C10-S11-C12 -137°, 0.00
2: N3-C4-C5-F6 -58°; C9-C10-S11-C12 140°, 0.01
3: N3-C4-C5-F6 -179°; C9-C10-S11-C12 141°, 0.03

**CS[C@H](N)Cc1ccc(N)cc1**

1: C1-S2-C3-N4 61°; S2-C3-N4-H17 179°; S2-C3-C5-C6 -174°; C3-C5-C6-C7 79°; C8-C9-N10-H23 -157°, 0.00
2: C1-S2-C3-N4 -68°; S2-C3-N4-H17 -58°; S2-C3-C5-C6 66°; C3-C5-C6-C7 -93°; C8-C9-N10-H23 28°, 0.00
3: C1-S2-C3-N4 -149°; S2-C3-N4-H17 -68°; S2-C3-C5-C6 -60°; C3-C5-C6-C7 -77°; C8-C9-N10-H23 -156°, 0.10
4: C1-S2-C3-N4 -61°; S2-C3-N4-H17 -179°; S2-C3-C5-C6 -179°; C3-C5-C6-C7 77°; C8-C9-N10-H23 -28°, 0.14
5: C1-S2-C3-N4 -167°; S2-C3-N4-H17 -60°; S2-C3-C5-C6 -163°; C3-C5-C6-C7 -78°; C8-C9-N10-H23 -155°, 1.38

**NN[C@]12C[C@H]3CCC[C@H]3CC[C@H]1[C@@H](C(F)F)CCCS2**

1: H21-N1-N2-C3 37°; N1-N2-C3-C4 -51°; C12-C13-C14-F15 67°, 0.00
2: H21-N1-N2-C3 36°; N1-N2-C3-C4 -52°; C12-C13-C14-F15 -169°, 1.44
3: H21-N1-N2-C3 37°; N1-N2-C3-C4 -174°; C12-C13-C14-F15 -58°, 3.16
4: H21-N1-N2-C3 80°; N1-N2-C3-C4 -158°; C12-C13-C14-F15 64°, 3.74